## Conformers, computed (isolated molecules, atoms numbered as in the SMILES, hydrogens last, ±0.004 eV)

### COC[C@@H](COC(F)(F)F)OC(C)=O

conformer  shape                                                                                         ΔE (eV)
1          C1-O2-C3-C4 -178°; O2-C3-C4-C5 60°; C3-C4-C5-O6 57°; C4-C5-O6-C7 178°; C5-O6-C7-F8 60°        0.000
2          C1-O2-C3-C4 -177°; O2-C3-C4-C5 -50°; C3-C4-C5-O6 -167°; C4-C5-O6-C7 -175°; C5-O6-C7-F8 -179°  0.014
3          C1-O2-C3-C4 176°; O2-C3-C4-C5 62°; C3-C4-C5-O6 -173°; C4-C5-O6-C7 -175°; C5-O6-C7-F8 -59°     0.023
4          C1-O2-C3-C4 -77°; O2-C3-C4-C5 179°; C3-C4-C5-O6 53°; C4-C5-O6-C7 175°; C5-O6-C7-F8 178°       0.061
5          C1-O2-C3-C4 -179°; O2-C3-C4-C5 173°; C3-C4-C5-O6 -64°; C4-C5-O6-C7 -178°; C5-O6-C7-F8 -59°    0.063

### C#CCC[C@@H](N=O)SC

conformer  shape                                                                     ΔE (eV)
1          C2-C3-C4-C5 -60°; C3-C4-C5-N6 174°; C4-C5-N6-O7 24°; C4-C5-S8-C9 -56°     0.000
2          C2-C3-C4-C5 -177°; C3-C4-C5-N6 176°; C4-C5-N6-O7 -140°; C4-C5-S8-C9 170°  0.003
3          C2-C3-C4-C5 58°; C3-C4-C5-N6 66°; C4-C5-N6-O7 24°; C4-C5-S8-C9 -56°       0.011
4          C2-C3-C4-C5 -180°; C3-C4-C5-N6 176°; C4-C5-N6-O7 25°; C4-C5-S8-C9 -54°    0.030
5          C2-C3-C4-C5 -62°; C3-C4-C5-N6 -179°; C4-C5-N6-O7 -118°; C4-C5-S8-C9 -49°  0.042

### CCC(=O)NCP(C)C

conformer  shape                                                                    ΔE (eV)
1          C1-C2-C3-O4 43°; C2-C3-N5-C6 -179°; C3-N5-C6-P7 -98°; N5-C6-P7-C8 48°    0.000
2          C1-C2-C3-O4 25°; C2-C3-N5-C6 -175°; C3-N5-C6-P7 97°; N5-C6-P7-C8 51°     0.005
3          C1-C2-C3-O4 -50°; C2-C3-N5-C6 178°; C3-N5-C6-P7 -100°; N5-C6-P7-C8 50°   0.005
4          C1-C2-C3-O4 40°; C2-C3-N5-C6 -175°; C3-N5-C6-P7 104°; N5-C6-P7-C8 -73°   0.014
5          C1-C2-C3-O4 -22°; C2-C3-N5-C6 173°; C3-N5-C6-P7 -101°; N5-C6-P7-C8 176°  0.016

### CC(=O)O[C@H]1CC[C@@H](O)CC1

conformer  shape                                                                                       ΔE (eV)
1          C1-C2-O4-C5 -179°; C2-O4-C5-C6 81°; C7-C8-O9-H21 -59°; O4 on C5 equatorial; O9 on C8 axial  0.000
2          C1-C2-O4-C5 179°; C2-O4-C5-C6 158°; C7-C8-O9-H21 -56°; O4 on C5 axial; O9 on C8 equatorial  0.006
3          C1-C2-O4-C5 179°; C2-O4-C5-C6 157°; C7-C8-O9-H21 62°; O4 on C5 axial; O9 on C8 equatorial   0.011
4          C1-C2-O4-C5 179°; C2-O4-C5-C6 156°; C7-C8-O9-H21 63°; O4 on C5 equatorial; O9 on C8 axial   0.038
5          C1-C2-O4-C5 -180°; C2-O4-C5-C6 158°; C7-C8-O9-H21 -65°                                      0.238

### CC(=O)O[C@H]1CC[C@H](O)CC1

conformer  shape                                                                                            ΔE (eV)
1          C1-C2-O4-C5 -179°; C2-O4-C5-C6 82°; C7-C8-O9-H21 57°; O4 on C5 equatorial; O9 on C8 equatorial   0.000
2          C1-C2-O4-C5 180°; C2-O4-C5-C6 -64°; C7-C8-O9-H21 180°; O4 on C5 equatorial; O9 on C8 equatorial  0.113
3          C1-C2-O4-C5 179°; C2-O4-C5-C6 162°; C7-C8-O9-H21 65°                                             0.235
4          C1-C2-O4-C5 -180°; C2-O4-C5-C6 163°; C7-C8-O9-H21 -175°                                          0.256
5          C1-C2-O4-C5 179°; C2-O4-C5-C6 162°; C7-C8-O9-H21 -69°                                            0.277

### CC(C)/C=C\CC(N)=O

conformer  shape                                                                      ΔE (eV)
1          C1-C2-C4-C5 -119°; C4-C5-C6-C7 -99°; C5-C6-C7-N8 26°; C6-C7-N8-H21 -178°   0.000
2          C1-C2-C4-C5 126°; C4-C5-C6-C7 85°; C5-C6-C7-N8 97°; C6-C7-N8-H21 -174°     0.048
3          C1-C2-C4-C5 114°; C4-C5-C6-C7 139°; C5-C6-C7-N8 -141°; C6-C7-N8-H21 -177°  0.068